Conformers of N#Cc1ccc(C(=O)CO)cc1, computed (isolated molecules, atoms numbered as in the SMILES, hydrogens last, ±0.4 kJ/mol)

conformer,shape,relative energy (kJ/mol)
1,C5-C6-C7-O8 0°; C6-C7-C9-O10 180°; C7-C9-O10-H17 0°; hydrogen bond O10-H···O8 2.00 Å,0.00
2,C5-C6-C7-O8 -1°; C6-C7-C9-O10 -57°; C7-C9-O10-H17 -71°,16.36
3,C5-C6-C7-O8 157°; C6-C7-C9-O10 -57°; C7-C9-O10-H17 64°,24.25